Effects of one substituent (calculated, gas phase, 298.15 K, machine-learned potential, ±2 kJ/mol):

Bond dissociation enthalpy:

substituent,molecule,product,bond dissociation enthalpy (kJ/mol)
ethynyl,C#CCCCCC,C#CC[CH2] + [CH2]CC,376
benzyl,CCCCCCc1ccccc1,[CH2]CC + [CH2]CCc1ccccc1,372
tert-butyl,CCCCCC(C)(C)C,[CH2]CC + [CH2]CC(C)(C)C,369
methylsulfonyl,CCCCCS(C)(=O)=O,[CH2]CC + [CH2]CS(C)(=O)=O,370
trifluoromethyl,CCCCCC(F)(F)F,[CH2]CC + [CH2]CC(F)(F)F,377
formyl,CCCCCC=O,[CH2]CC + [CH2]CC=O,372
methoxymethyl,CCCCCCOC,[CH2]CC + [CH2]CCOC,370
vinyl,C=CCCCCC,[CH2]CC=C + [CH2]CC,373
ethyl,CCCCCCC,[CH2]CC + [CH2]CCC,371
mercapto,CCCCCS,[CH2]CC + [CH2]CS,369
propynyl,CC#CCCCCC,[CH2]CC#CC + [CH2]CC,376
fluoro,CCCCCF,[CH2]CC + [CH2]CF,377
acetyl,CCCCCC(C)=O,[CH2]CC + [CH2]CC(C)=O,372
cyano,CCCCCC#N,[CH2]CC + [CH2]CC#N,380
methoxycarbonyl,CCCCCC(=O)OC,[CH2]CC + [CH2]CC(=O)OC,373
azido,CCCCCN=[N+]=[N-],[CH2]CC + [CH2]CN=[N+]=[N-],377
acetamido,CCCCCNC(C)=O,[CH2]CC + [CH2]CNC(C)=O,375
methylthio,CCCCCSC,[CH2]CC + [CH2]CSC,368
methyl,CCCCCC,[CH2]CC + [CH2]CC,371
methoxy,CCCCCOC,[CH2]CC + [CH2]COC,375
aminomethyl,CCCCCCN,[CH2]CC + [CH2]CCN,370
phenyl,CCCCCc1ccccc1,[CH2]CC + [CH2]Cc1ccccc1,374
cyclopropyl,CCCCCC1CC1,[CH2]CC + [CH2]CC1CC1,372
isopropyl,CCCCCC(C)C,[CH2]CC + [CH2]CC(C)C,371
allyl,C=CCCCCCC,[CH2]CCC=C + [CH2]CC,372
hydroxymethyl,CCCCCCO,[CH2]CC + [CH2]CCO,372
isopropenyl,C=C(C)CCCCC,[CH2]CC(=C)C + [CH2]CC,372
2-oxopropyl,CCCCCCC(C)=O,[CH2]CC + [CH2]CCC(C)=O,372
H,CCCCC,[CH2]C + [CH2]CC,370
acetoxy,CCCCCOC(C)=O,[CH2]CC + [CH2]COC(C)=O,376
bromo,CCCCCBr,[CH2]CC + [CH2]CBr,365
chloro,CCCCCCl,[CH2]CC + [CH2]CCl,372
amino,CCCCCN,[CH2]CC + [CH2]CN,372
carboxy,CCCCCC(=O)O,[CH2]CC + [CH2]CC(=O)O,373
dimethylamino,CCCCCN(C)C,[CH2]CC + [CH2]CN(C)C,370
nitro,CCCCC[N+](=O)[O-],[CH2]CC + [CH2]C[N+](=O)[O-],380
carbamoyl,CCCCCC(N)=O,[CH2]CC + [CH2]CC(N)=O,374
dimethylphosphoryl,CCCCCP(C)(C)=O,[CH2]CC + [CH2]CP(C)(C)=O,369
hydroxy,CCCCCO,[CH2]CC + [CH2]CO,372
fluoromethyl,CCCCCCF,[CH2]CC + [CH2]CCF,373

Hydrolysis of the C(=O)-N bond with O:

substituent,molecule,product,reaction enthalpy (kJ/mol)
H,COC(=O)NCC(=O)O,COC(=O)O + NCC(=O)O,31
formyl,O=CCOC(=O)NCC(=O)O,NCC(=O)O + O=CCOC(=O)O,35
methyl,CCOC(=O)NCC(=O)O,CCOC(=O)O + NCC(=O)O,31
hydroxy,O=C(O)CNC(=O)OCO,NCC(=O)O + O=C(O)OCO,34
acetoxy,CC(=O)OCOC(=O)NCC(=O)O,CC(=O)OCOC(=O)O + NCC(=O)O,35
ethyl,CCCOC(=O)NCC(=O)O,CCCOC(=O)O + NCC(=O)O,30
isopropyl,CC(C)COC(=O)NCC(=O)O,CC(C)COC(=O)O + NCC(=O)O,31
chloro,O=C(O)CNC(=O)OCCl,NCC(=O)O + O=C(O)OCCl,34
dimethylamino,CN(C)COC(=O)NCC(=O)O,CN(C)COC(=O)O + NCC(=O)O,28
cyano,N#CCOC(=O)NCC(=O)O,N#CCOC(=O)O + NCC(=O)O,37
trifluoromethyl,O=C(O)CNC(=O)OCC(F)(F)F,NCC(=O)O + O=C(O)OCC(F)(F)F,37
fluoro,O=C(O)CNC(=O)OCF,NCC(=O)O + O=C(O)OCF,36
carboxy,O=C(O)CNC(=O)OCC(=O)O,NCC(=O)O + O=C(O)COC(=O)O,35
amino,NCOC(=O)NCC(=O)O,NCC(=O)O + NCOC(=O)O,22
methylthio,CSCOC(=O)NCC(=O)O,CSCOC(=O)O + NCC(=O)O,34
methoxy,COCOC(=O)NCC(=O)O,COCOC(=O)O + NCC(=O)O,27
vinyl,C=CCOC(=O)NCC(=O)O,C=CCOC(=O)O + NCC(=O)O,31
tert-butyl,CC(C)(C)COC(=O)NCC(=O)O,CC(C)(C)COC(=O)O + NCC(=O)O,31
aminomethyl,NCCOC(=O)NCC(=O)O,NCC(=O)O + NCCOC(=O)O,30
methoxycarbonyl,COC(=O)COC(=O)NCC(=O)O,COC(=O)COC(=O)O + NCC(=O)O,34
acetyl,CC(=O)COC(=O)NCC(=O)O,CC(=O)COC(=O)O + NCC(=O)O,35
hydroxymethyl,O=C(O)CNC(=O)OCCO,NCC(=O)O + O=C(O)OCCO,35
mercapto,O=C(O)CNC(=O)OCS,NCC(=O)O + O=C(O)OCS,34
ethynyl,C#CCOC(=O)NCC(=O)O,C#CCOC(=O)O + NCC(=O)O,33
methylsulfonyl,CS(=O)(=O)COC(=O)NCC(=O)O,CS(=O)(=O)COC(=O)O + NCC(=O)O,42
nitro,O=C(O)CNC(=O)OC[N+](=O)[O-],NCC(=O)O + O=C(O)OC[N+](=O)[O-],40
benzyl,O=C(O)CNC(=O)OCCc1ccccc1,NCC(=O)O + O=C(O)OCCc1ccccc1,34
bromo,O=C(O)CNC(=O)OCBr,NCC(=O)O + O=C(O)OCBr,34
phenyl,O=C(O)CNC(=O)OCc1ccccc1,NCC(=O)O + O=C(O)OCc1ccccc1,30
cyclopropyl,O=C(O)CNC(=O)OCC1CC1,NCC(=O)O + O=C(O)OCC1CC1,30

Proton affinity:

substituent,molecule,product,proton affinity (kJ/mol)
benzyl,O=C(NCCc1ccccc1)NCC(F)(F)F,[OH+]=C(NCCc1ccccc1)NCC(F)(F)F,914
mercapto,O=C(NCS)NCC(F)(F)F,[OH+]=C(NCS)NCC(F)(F)F,875
bromo,O=C(NCBr)NCC(F)(F)F,[OH+]=C(NCBr)NCC(F)(F)F,861
acetyl,CC(=O)CNC(=O)NCC(F)(F)F,CC(=O)CNC(=[OH+])NCC(F)(F)F,904
hydroxymethyl,O=C(NCCO)NCC(F)(F)F,OCCNC(=[OH+])NCC(F)(F)F,927
acetoxy,CC(=O)OCNC(=O)NCC(F)(F)F,CC(=O)OCNC(=[OH+])NCC(F)(F)F,888
tert-butyl,CC(C)(C)CNC(=O)NCC(F)(F)F,CC(C)(C)CNC(=[OH+])NCC(F)(F)F,899
ethyl,CCCNC(=O)NCC(F)(F)F,CCCNC(=[OH+])NCC(F)(F)F,893
ethynyl,C#CCNC(=O)NCC(F)(F)F,C#CCNC(=[OH+])NCC(F)(F)F,885
nitro,O=C(NC[N+](=O)[O-])NCC(F)(F)F,O=[N+]([O-])CNC(=[OH+])NCC(F)(F)F,849
trifluoromethyl,O=C(NCC(F)(F)F)NCC(F)(F)F,[OH+]=C(NCC(F)(F)F)NCC(F)(F)F,855
fluoro,O=C(NCF)NCC(F)(F)F,[OH+]=C(NCF)NCC(F)(F)F,857
phenyl,O=C(NCc1ccccc1)NCC(F)(F)F,[OH+]=C(NCc1ccccc1)NCC(F)(F)F,904
methoxy,COCNC(=O)NCC(F)(F)F,COCNC(=[OH+])NCC(F)(F)F,890
methoxycarbonyl,COC(=O)CNC(=O)NCC(F)(F)F,COC(=O)CNC(=[OH+])NCC(F)(F)F,908
vinyl,C=CCNC(=O)NCC(F)(F)F,C=CCNC(=[OH+])NCC(F)(F)F,896
hydroxy,O=C(NCO)NCC(F)(F)F,OCNC(=[OH+])NCC(F)(F)F,875
H,CNC(=O)NCC(F)(F)F,CNC(=[OH+])NCC(F)(F)F,880
formyl,O=CCNC(=O)NCC(F)(F)F,O=CCNC(=[OH+])NCC(F)(F)F,885
cyano,N#CCNC(=O)NCC(F)(F)F,N#CCNC(=[OH+])NCC(F)(F)F,845
carboxy,O=C(O)CNC(=O)NCC(F)(F)F,O=C(O)CNC(=[OH+])NCC(F)(F)F,891
acetamido,CC(=O)NCNC(=O)NCC(F)(F)F,CC(=O)NCNC(=[OH+])NCC(F)(F)F,935
methyl,CCNC(=O)NCC(F)(F)F,CCNC(=[OH+])NCC(F)(F)F,889
cyclopropyl,O=C(NCC1CC1)NCC(F)(F)F,[OH+]=C(NCC1CC1)NCC(F)(F)F,906
chloro,O=C(NCCl)NCC(F)(F)F,[OH+]=C(NCCl)NCC(F)(F)F,860
amino,NCNC(=O)NCC(F)(F)F,NCNC(=[OH+])NCC(F)(F)F,921
methylthio,CSCNC(=O)NCC(F)(F)F,CSCNC(=[OH+])NCC(F)(F)F,892
carbamoyl,NC(=O)CNC(=O)NCC(F)(F)F,NC(=O)CNC(=[OH+])NCC(F)(F)F,924
isopropyl,CC(C)CNC(=O)NCC(F)(F)F,CC(C)CNC(=[OH+])NCC(F)(F)F,893
methylsulfonyl,CS(=O)(=O)CNC(=O)NCC(F)(F)F,CS(=O)(=O)CNC(=[OH+])NCC(F)(F)F,879